**Enthalpies of homolysis (computed, isolated molecules, 298.15 K, machine-learned potential, ±2 kJ/mol)**

CC(=O)Oc1cc(O)n[nH]1:

bond: radicals formed, enthalpy of homolysis (kJ/mol)
C-C: [CH3] + O=[C]Oc1cc(O)n[nH]1, 403.5
C-O: C[C]=O + [O]c1cc(O)n[nH]1, 273.7
C-O: CC([O])=O + Oc1c[c][nH]n1, 441.9
C-O: CC(=O)Oc1c[c]n[nH]1 + [OH], 492.1
C-H: [CH2]C(=O)Oc1cc(O)n[nH]1 + [H], 410.7
C-H: CC(=O)Oc1[c]c(O)n[nH]1 + [H], 513.6
O-H: CC(=O)Oc1cc([O])n[nH]1 + [H], 368.6
N-H: CC(=O)OC1=CC(O)=N[N]1 + [H], 397.3

CC(=O)Oc1cc(OC(C)=O)[nH]n1:

C-C: [CH3] + CC(=O)Oc1cc(O[C]=O)n[nH]1, 393.8
C-O: C[C]=O + CC(=O)Oc1cc([O])n[nH]1, 312.3
C-O: CC([O])=O + CC(=O)Oc1c[c]n[nH]1, 435.5
C-O: CC(=O)Oc1c[c][nH]n1 + CC([O])=O, 441.9
C-O: CC(=O)Oc1cc([O])[nH]n1 + C[C]=O, 275.2
C-C: CC(=O)Oc1cc(O[C]=O)[nH]n1 + [CH3], 404.8
C-H: [CH2]C(=O)Oc1cc(OC(C)=O)[nH]n1 + [H], 411.2
C-H: CC(=O)Oc1[c]c(OC(C)=O)[nH]n1 + [H], 510.5
C-H: [CH2]C(=O)Oc1cc(OC(C)=O)n[nH]1 + [H], 410.5
N-H: CC(=O)OC1=CC(OC(C)=O)=N[N]1 + [H], 411.8

CC(=O)Oc1cc(S)[nH]n1:

C-C: [CH3] + O=[C]Oc1cc(S)[nH]n1, 394.7
C-O: C[C]=O + [O]c1cc(S)[nH]n1, 314.1
C-O: CC([O])=O + Sc1c[c]n[nH]1, 434.1
C-S: CC(=O)Oc1c[c][nH]n1 + [SH], 394.0
C-H: [CH2]C(=O)Oc1cc(S)[nH]n1 + [H], 411.2
C-H: CC(=O)Oc1[c]c(S)[nH]n1 + [H], 509.0
S-H: CC(=O)Oc1cc([S])[nH]n1 + [H], 317.9
N-H: CC(=O)OC1=N[N]C(S)=C1 + [H], 398.8

CC(=O)Oc1cc([N+](=O)[O-])[nH]n1:

C-C: [CH3] + O=[C]Oc1cc([N+](=O)[O-])[nH]n1, 400.3
C-O: C[C]=O + [O]c1cc([N+](=O)[O-])[nH]n1, 322.7
C-O: CC([O])=O + O=[N+]([O-])c1c[c]n[nH]1, 437.3
C-H: [CH2]C(=O)Oc1cc([N+](=O)[O-])[nH]n1 + [H], 411.6
C-H: CC(=O)Oc1[c]c([N+](=O)[O-])[nH]n1 + [H], 513.6
N-H: CC(=O)OC1=N[N]C([N+](=O)[O-])=C1 + [H], 442.4
C-N: CC(=O)Oc1c[c][nH]n1 + O=[N+][O-], 316.5